## Proton affinities of NN1CCC(O)CC1=O, calculated (isolated molecules, 298.15 K, from a machine-learned potential, ±0.02 eV)

ion formed	atom	proton affinity (eV)
NN1CCC(O)CC1=[OH+]	O	9.662
[NH3+]N1CCC(O)CC1=O	N	9.287